Bond strengths, computed (gas phase, 298.15 K, ±0.6 kcal/mol)

**CC(=O)CC=CC=COC(F)(F)F**

bond: radicals formed, bond dissociation enthalpy (kcal/mol)
- C-C: C[C]=O (acetyl radical) + [CH2]C=CC=COC(F)(F)F, 63.0
- C-O: CC(=O)CC=CC=C[O] + F[C](F)F, 71.0
- C-H: CC(=O)[CH]C=CC=COC(F)(F)F + [H] (hydrogen atom), 75.9
- C-C: [CH3] (methyl radical) + O=[C]CC=CC=COC(F)(F)F, 84.6
- C-C: [CH2]C(C)=O + [CH]=CC=COC(F)(F)F, 96.2
- C-H: [CH2]C(=O)CC=CC=COC(F)(F)F + [H] (hydrogen atom), 97.0
- C-H: CC(=O)CC=[C]C=COC(F)(F)F + [H] (hydrogen atom), 103.3
- C-H: CC(=O)CC=C[C]=COC(F)(F)F + [H] (hydrogen atom), 105.6
- C-H: CC(=O)C[C]=CC=COC(F)(F)F + [H] (hydrogen atom), 110.1
- C-O: [CH]=CC=CCC(C)=O + [O]C(F)(F)F, 110.6
- C-H: CC(=O)CC=CC=[C]OC(F)(F)F + [H] (hydrogen atom), 113.2
- C-C: [CH]=CCC(C)=O + [CH]=COC(F)(F)F, 120.1
- C-F: CC(=O)CC=CC=CO[C](F)F + [F] (fluorine atom), 127.8

**COCOCSC**

- C-S: [CH2]OCOC + C[S], 71.8
- C-S: COCOC[S] + [CH3] (methyl radical), 74.1
- C-O: COC[O] + [CH2]SC, 78.7
- C-O: [CH3] (methyl radical) + CSCOC[O], 82.8
- C-O: [CH2]OC + CSC[O], 87.8
- C-O: C[O] (methoxy radical) + [CH2]OCSC, 89.4
- C-H: COCO[CH]SC + [H] (hydrogen atom), 93.7
- C-H: [CH2]SCOCOC + [H] (hydrogen atom), 94.7
- C-H: [CH2]OCOCSC + [H] (hydrogen atom), 97.1
- C-H: CO[CH]OCSC + [H] (hydrogen atom), 99.0

**COC(=O)CC(=O)N(C)CC(F)(F)F**

- C-C: [CH2]C(=O)OC + CN([C]=O)CC(F)(F)F, 81.3
- C-C: CO[C]=O + [CH2]C(=O)N(C)CC(F)(F)F, 88.8
- C-O: [CH3] (methyl radical) + CN(CC(F)(F)F)C(=O)CC([O])=O, 89.2
- C-N: COC(=O)CC(=O)[N]CC(F)(F)F + [CH3] (methyl radical), 91.0
- C-N: C[N]C(=O)CC(=O)OC + [CH2]C(F)(F)F, 91.1
- C-C: [CH2]N(C)C(=O)CC(=O)OC + F[C](F)F, 91.5
- C-N: COC(=O)C[C]=O + C[N]CC(F)(F)F, 91.6
- C-H: [CH2]N(CC(F)(F)F)C(=O)CC(=O)OC + [H] (hydrogen atom), 94.1
- C-H: COC(=O)[CH]C(=O)N(C)CC(F)(F)F + [H] (hydrogen atom), 95.4
- C-H: COC(=O)CC(=O)N(C)[CH]C(F)(F)F + [H] (hydrogen atom), 95.6
- C-H: [CH2]OC(=O)CC(=O)N(C)CC(F)(F)F + [H] (hydrogen atom), 100.0
- C-O: C[O] (methoxy radical) + CN(CC(F)(F)F)C(=O)C[C]=O, 100.8
- C-F: COC(=O)CC(=O)N(C)C[C](F)F + [F] (fluorine atom), 127.4